**Conformers (computed, isolated molecules, atoms numbered as in the SMILES, hydrogens last, machine-learned potential, ±0.4 kJ/mol)**

**O=C(Nc1ncc[nH]1)[C@@H]1CCC[C@@H](S(=O)(=O)[C@@H]2CCCSC2)O1**

{"conformer": "1", "shape": "O1-C2-N3-C4 0°; C2-N3-C4-N5 178°; O1-C2-C9-C10 -45°; C12-C13-S14-O15 60°; C13-S14-C17-C18 -63°; hydrogen bond N8-H···O1 2.05 Å", "relative_energy_kj_per_mol": 0.0}
{"conformer": "2", "shape": "O1-C2-N3-C4 -1°; C2-N3-C4-N5 -179°; O1-C2-C9-C10 -31°; C12-C13-S14-O15 176°; C13-S14-C17-C18 -178°; C2 on C9 axial; S14 on C13 equatorial; S14 on C17 axial; hydrogen bond N8-H···O1 2.05 Å", "relative_energy_kj_per_mol": 4.4}
{"conformer": "3", "shape": "O1-C2-N3-C4 -1°; C2-N3-C4-N5 -179°; O1-C2-C9-C10 -59°; C12-C13-S14-O15 67°; C13-S14-C17-C18 59°; hydrogen bond N8-H···O1 2.06 Å", "relative_energy_kj_per_mol": 15.2}
{"conformer": "4", "shape": "O1-C2-N3-C4 -1°; C2-N3-C4-N5 -179°; O1-C2-C9-C10 -31°; C12-C13-S14-O15 -59°; C13-S14-C17-C18 56°; hydrogen bond N8-H···O1 2.05 Å", "relative_energy_kj_per_mol": 16.6}
{"conformer": "5", "shape": "O1-C2-N3-C4 -1°; C2-N3-C4-N5 179°; O1-C2-C9-C10 -50°; C12-C13-S14-O15 175°; C13-S14-C17-C18 -57°; hydrogen bond N8-H···O1 2.05 Å", "relative_energy_kj_per_mol": 19.4}

**O=C(Nc1ncc[nH]1)[C@@H]1CCC[C@@H](S(=O)(=O)[C@H]2CCCSC2)O1**

{"conformer": "1", "shape": "O1-C2-N3-C4 -1°; C2-N3-C4-N5 179°; O1-C2-C9-C10 -50°; C12-C13-S14-O15 -175°; C13-S14-C17-C18 -179°; C2 on C9 equatorial; S14 on C13 axial; S14 on C17 equatorial; hydrogen bond N8-H···O1 2.06 Å", "relative_energy_kj_per_mol": 0.0}
{"conformer": "2", "shape": "O1-C2-N3-C4 -1°; C2-N3-C4-N5 -180°; O1-C2-C9-C10 -59°; C12-C13-S14-O15 -27°; C13-S14-C17-C18 81°; C2 on C9 equatorial; S14 on C13 axial; S14 on C17 equatorial; hydrogen bond N8-H···O1 2.07 Å", "relative_energy_kj_per_mol": 9.7}
{"conformer": "3", "shape": "O1-C2-N3-C4 2°; C2-N3-C4-N5 177°; O1-C2-C9-C10 -17°; C12-C13-S14-O15 3°; C13-S14-C17-C18 -66°; hydrogen bond N3-H···O16 2.24 Å; hydrogen bond N8-H···O1 2.05 Å", "relative_energy_kj_per_mol": 13.8}
{"conformer": "4", "shape": "O1-C2-N3-C4 1°; C2-N3-C4-N5 179°; O1-C2-C9-C10 132°; C12-C13-S14-O15 -61°; C13-S14-C17-C18 162°; hydrogen bond N8-H···O1 2.07 Å", "relative_energy_kj_per_mol": 14.3}
{"conformer": "5", "shape": "O1-C2-N3-C4 0°; C2-N3-C4-N5 178°; O1-C2-C9-C10 -42°; C12-C13-S14-O15 46°; C13-S14-C17-C18 82°; hydrogen bond N8-H···O1 2.05 Å", "relative_energy_kj_per_mol": 16.5}

**O=C(Nc1ncc[nH]1)[C@@H]1CCC[C@H](S(=O)(=O)[C@@H]2CCCSC2)O1**

{"conformer": "1", "shape": "O1-C2-N3-C4 -4°; C2-N3-C4-N5 -175°; O1-C2-C9-C10 -66°; C12-C13-S14-O15 -58°; C13-S14-C17-C18 79°; hydrogen bond N8-H···O1 2.08 Å", "relative_energy_kj_per_mol": 0.0}
{"conformer": "2", "shape": "O1-C2-N3-C4 -2°; C2-N3-C4-N5 -176°; O1-C2-C9-C10 -46°; C12-C13-S14-O15 -48°; C13-S14-C17-C18 -55°; hydrogen bond N8-H···O1 2.11 Å", "relative_energy_kj_per_mol": 1.4}
{"conformer": "3", "shape": "O1-C2-N3-C4 0°; C2-N3-C4-N5 180°; O1-C2-C9-C10 -54°; C12-C13-S14-O15 -176°; C13-S14-C17-C18 48°; C2 on C9 equatorial; S14 on C13 equatorial; S14 on C17 equatorial; hydrogen bond N8-H···O1 2.06 Å", "relative_energy_kj_per_mol": 5.5}
{"conformer": "4", "shape": "O1-C2-N3-C4 0°; C2-N3-C4-N5 -180°; O1-C2-C9-C10 -68°; C12-C13-S14-O15 -65°; C13-S14-C17-C18 -162°; hydrogen bond N8-H···O1 2.07 Å", "relative_energy_kj_per_mol": 9.4}
{"conformer": "5", "shape": "O1-C2-N3-C4 -1°; C2-N3-C4-N5 -178°; O1-C2-C9-C10 -59°; C12-C13-S14-O15 -58°; C13-S14-C17-C18 -63°; hydrogen bond N8-H···O1 2.07 Å", "relative_energy_kj_per_mol": 19.4}

**O=C(Nc1ncc[nH]1)[C@@H]1CCC[C@H](S(=O)(=O)[C@H]2CCCSC2)O1**

{"conformer": "1", "shape": "O1-C2-N3-C4 -1°; C2-N3-C4-N5 -179°; O1-C2-C9-C10 -57°; C12-C13-S14-O15 -53°; C13-S14-C17-C18 61°; C2 on C9 equatorial; S14 on C13 equatorial; S14 on C17 equatorial; hydrogen bond N8-H···O1 2.05 Å", "relative_energy_kj_per_mol": 0.0}
{"conformer": "2", "shape": "O1-C2-N3-C4 0°; C2-N3-C4-N5 179°; O1-C2-C9-C10 -56°; C12-C13-S14-O15 -51°; C13-S14-C17-C18 143°; C2 on C9 equatorial; S14 on C13 equatorial; S14 on C17 equatorial; hydrogen bond N8-H···O1 2.05 Å", "relative_energy_kj_per_mol": 4.5}
{"conformer": "3", "shape": "O1-C2-N3-C4 -3°; C2-N3-C4-N5 -177°; O1-C2-C9-C10 81°; C12-C13-S14-O15 174°; C13-S14-C17-C18 160°; C2 on C9 equatorial; S14 on C13 equatorial; S14 on C17 equatorial; hydrogen bond N8-H···O1 2.08 Å", "relative_energy_kj_per_mol": 6.9}
{"conformer": "4", "shape": "O1-C2-N3-C4 -2°; C2-N3-C4-N5 -178°; O1-C2-C9-C10 112°; C12-C13-S14-O15 77°; C13-S14-C17-C18 86°; C2 on C9 equatorial; S14 on C13 equatorial; S14 on C17 equatorial; hydrogen bond N8-H···O1 2.08 Å", "relative_energy_kj_per_mol": 8.3}
{"conformer": "5", "shape": "O1-C2-N3-C4 0°; C2-N3-C4-N5 -179°; O1-C2-C9-C10 -52°; C12-C13-S14-O15 -35°; C13-S14-C17-C18 73°; hydrogen bond N8-H···O1 2.05 Å", "relative_energy_kj_per_mol": 18.5}

**C=C(CO/C=C/F)c1ccc(C#N)cc1**

{"conformer": "1", "shape": "C1-C2-C3-O4 128°; C2-C3-O4-C5 177°; C3-O4-C5-C6 2°; C1-C2-C8-C9 -28°", "relative_energy_kj_per_mol": 0.0}
{"conformer": "2", "shape": "C1-C2-C3-O4 102°; C2-C3-O4-C5 179°; C3-O4-C5-C6 0°; C1-C2-C8-C9 29°", "relative_energy_kj_per_mol": 0.3}
{"conformer": "3", "shape": "C1-C2-C3-O4 -142°; C2-C3-O4-C5 69°; C3-O4-C5-C6 0°; C1-C2-C8-C9 35°", "relative_energy_kj_per_mol": 0.7}
{"conformer": "4", "shape": "C1-C2-C3-O4 -3°; C2-C3-O4-C5 180°; C3-O4-C5-C6 -1°; C1-C2-C8-C9 139°", "relative_energy_kj_per_mol": 1.9}

**C=C(CO/C=C\F)c1ccc(C#N)cc1**

{"conformer": "1", "shape": "C1-C2-C3-O4 111°; C2-C3-O4-C5 -67°; C3-O4-C5-C6 154°; C1-C2-C8-C9 32°", "relative_energy_kj_per_mol": 0.0}
{"conformer": "2", "shape": "C1-C2-C3-O4 134°; C2-C3-O4-C5 -63°; C3-O4-C5-C6 159°; C1-C2-C8-C9 153°", "relative_energy_kj_per_mol": 1.2}
{"conformer": "3", "shape": "C1-C2-C3-O4 11°; C2-C3-O4-C5 78°; C3-O4-C5-C6 -1°; C1-C2-C8-C9 46°", "relative_energy_kj_per_mol": 1.7}
{"conformer": "4", "shape": "C1-C2-C3-O4 127°; C2-C3-O4-C5 174°; C3-O4-C5-C6 4°; C1-C2-C8-C9 150°", "relative_energy_kj_per_mol": 2.0}
{"conformer": "5", "shape": "C1-C2-C3-O4 102°; C2-C3-O4-C5 177°; C3-O4-C5-C6 5°; C1-C2-C8-C9 -153°", "relative_energy_kj_per_mol": 3.0}